# Bond strengths of CCCC(=O)OCOC(C)=O, calculated (gas phase, 298.15 K, ±0.02 eV)

| bond | radicals formed | bond dissociation enthalpy (eV) |
| --- | --- | --- |
| C-C | methyl radical, [CH3] + [CH2]CC(=O)OCOC(C)=O | 3.894 |
| C-C | ethyl radical, [CH2]C + [CH2]C(=O)OCOC(C)=O | 3.715 |
| C-C | [CH2]CC + CC(=O)OCO[C]=O | 4.083 |
| C-O | CCC[C]=O + CC(=O)OC[O] | 4.187 |
| C-O | CCCC([O])=O + [CH2]OC(C)=O | 3.899 |
| C-O | [CH2]OC(=O)CCC + CC([O])=O | 3.885 |
| C-O | CCCC(=O)OC[O] + acetyl radical, C[C]=O | 4.181 |
| C-C | CCCC(=O)OCO[C]=O + methyl radical, [CH3] | 4.101 |
| C-H | [CH2]CCC(=O)OCOC(C)=O + hydrogen atom, [H] | 4.419 |
| C-H | C[CH]CC(=O)OCOC(C)=O + hydrogen atom, [H] | 4.296 |
| C-H | CC[CH]C(=O)OCOC(C)=O + hydrogen atom, [H] | 4.080 |
| C-H | CCCC(=O)O[CH]OC(C)=O + hydrogen atom, [H] | 4.366 |
| C-H | [CH2]C(=O)OCOC(=O)CCC + hydrogen atom, [H] | 4.273 |